**Reaction energies, computed (gas phase, 298.15 K, from a machine-learned potential, ±0.9 kcal/mol)**

reaction: heat of reaction (kcal/mol) | Gibbs energy of reaction (kcal/mol)
N#Cc1ccc(C2C=CC=CC2=O)cc1 + hydrogen cyanide (C#N) = N#Cc1ccc(C2C=CC=CC2(O)C#N)cc1: -6.3 | 5.3
N#Cc1ccc(C2C=CC=CC2=O)cc1 + chlorine (ClCl) = N#Cc1ccc(C2C=CC=CC2=O)cc1Cl + hydrogen chloride (Cl): -27.4 | -26.6
Cc1cc(Cl)n[nH]1 + chlorine (ClCl) = Cc1[nH]nc(Cl)c1Cl + hydrogen chloride (Cl): -25.8 | -25.4
Cc1cc(Cl)n[nH]1 + nitric acid (O[N+](=O)[O-]) = Cc1[nH]nc(Cl)c1[N+](=O)[O-] + water (O): -25.7 | -23.7
CC(=O)Oc1ccc(C2CO2)cc1 + water (O) = acetic acid (CC(=O)O) + Oc1ccc(C2CO2)cc1: -2.1 | -3.3
CC(=O)Oc1ccc(C2CO2)cc1 + nitric acid (O[N+](=O)[O-]) = CC(=O)Oc1ccc(C2CO2)cc1[N+](=O)[O-] + water (O): -26.4 | -24.3
CC(=O)OC1CCN(c2ccccc2)CC1 + nitric acid (O[N+](=O)[O-]) = CC(=O)OC1CCN(c2ccc([N+](=O)[O-])cc2)CC1 + water (O): -32.0 | -30.3
CC(=O)OC1CCN(c2ccccc2)CC1 + nitric acid (O[N+](=O)[O-]) = CC(=O)OC1CCN(c2ccccc2[N+](=O)[O-])CC1 + water (O): -26.0 | -24.2